## Computed conformers (isolated molecules, atoms numbered as in the SMILES, hydrogens last, machine-learned potential, ±0.1 kcal/mol)

### CS(=O)(=O)/C=C/[C@@H](C=O)c1ccc(F)cc1

conformer: shape | relative energy (kcal/mol)
- 1: C1-S2-C5-C6 -110°; C5-C6-C7-C8 -132°; C6-C7-C8-O9 10°; C6-C7-C10-C11 -73° | 0.00
- 2: C1-S2-C5-C6 108°; C5-C6-C7-C8 120°; C6-C7-C8-O9 2°; C6-C7-C10-C11 112° | 0.64
- 3: C1-S2-C5-C6 106°; C5-C6-C7-C8 117°; C6-C7-C8-O9 3°; C6-C7-C10-C11 115° | 0.66
- 4: C1-S2-C5-C6 -109°; C5-C6-C7-C8 133°; C6-C7-C8-O9 13°; C6-C7-C10-C11 -69° | 1.30

### CS(=O)(=O)/C=C/[C@@H](C=O)c1ccc(N)cc1

- 1: C1-S2-C5-C6 -108°; C5-C6-C7-C8 -130°; C6-C7-C8-O9 10°; C6-C7-C10-C11 105°; C12-C13-N14-H26 -26° | 0.00
- 2: C1-S2-C5-C6 109°; C5-C6-C7-C8 121°; C6-C7-C8-O9 3°; C6-C7-C10-C11 111°; C12-C13-N14-H26 -26° | 0.69
- 3: C1-S2-C5-C6 108°; C5-C6-C7-C8 119°; C6-C7-C8-O9 3°; C6-C7-C10-C11 112°; C12-C13-N14-H26 26° | 0.87
- 4: C1-S2-C5-C6 -108°; C5-C6-C7-C8 135°; C6-C7-C8-O9 14°; C6-C7-C10-C11 112°; C12-C13-N14-H26 26° | 1.41

### CS(=O)(=O)/C=C/[C@@H](C=O)c1ccccc1

- 1: C1-S2-C5-C6 107°; C5-C6-C7-C8 118°; C6-C7-C8-O9 1°; C6-C7-C10-C11 111° | 0.00
- 2: C1-S2-C5-C6 -112°; C5-C6-C7-C8 129°; C6-C7-C8-O9 10°; C6-C7-C10-C11 115° | 0.61
- 3: C1-S2-C5-C6 -110°; C5-C6-C7-C8 132°; C6-C7-C8-O9 12°; C6-C7-C10-C11 111° | 0.62
- 4: C1-S2-C5-C6 -111°; C5-C6-C7-C8 131°; C6-C7-C8-O9 13°; C6-C7-C10-C11 115° | 0.63